Reaction energies (calculated, isolated molecules, 298.15 K, from a machine-learned potential, ±0.9 kcal/mol):

reaction,reaction enthalpy (kcal/mol),Gibbs energy of reaction (kcal/mol)
CC(C)CC=Cc1cccc(N)c1 + Br → CC(C)CC(Br)Cc1cccc(N)c1,-15.9,-4.5
CC(C)CC=Cc1cccc(N)c1 + ClCl → CC(C)C(Cl)C=Cc1cccc(N)c1 + Cl,-30.7,-29.8
CC(C)CC=Cc1cccc(O)c1 + C=CC=C → CC(C)CC1CC=CCC1c1cccc(O)c1,-36.6,-21.0
CC(C)CC=Cc1cccc(O)c1 + C → CC + CCCC=Cc1cccc(O)c1,4.7,3.6
CC(C)CC=Cc1cccc(S(C)(=O)=O)c1 + O → CC(C)CCC(O)c1cccc(S(C)(=O)=O)c1,-6.6,5.0
CC(C)CC=Cc1cccc(S(C)(=O)=O)c1 + ClCl → CC(CCl)CC=Cc1cccc(S(C)(=O)=O)c1 + Cl,-28.5,-27.6
CC(C)c1cccc(C=CCC(C)(C)C)c1 + Br → CC(C)c1cccc(CC(Br)CC(C)(C)C)c1,-14.2,-2.4
CC(C)c1cccc(C=CCC(C)(C)C)c1 + Cl → CC(C)c1cccc(CC(Cl)CC(C)(C)C)c1,-12.2,-0.5
CC(C)c1cccc(C=CCC(F)(F)F)c1 + ClCl → CC(C)c1cc(C=CCC(F)(F)F)ccc1Cl + Cl,-29.3,-28.3
CC(C)c1cccc(C=CCC(F)(F)F)c1 + O[N+](=O)[O-] → CC(C)c1cccc(C=CCC(F)(F)F)c1[N+](=O)[O-] + O,-26.1,-24.4
CC(C)c1cccc(C=CCS(C)(=O)=O)c1 + ClCl → CC(C)c1cccc(C=CCS(C)(=O)=O)c1Cl + Cl,-28.0,-26.4
CC(C)c1cccc(C=CCS(C)(=O)=O)c1 + ClCl → CC(C)c1ccc(Cl)c(C=CCS(C)(=O)=O)c1 + Cl,-29.0,-28.3